# Conformers, calculated (isolated molecules, atoms numbered as in the SMILES, hydrogens last, ±0.4 kJ/mol)

## O=C(Nc1cnnc(O)c1C(F)(F)F)c1csc2cnnnc12

conformer  shape                                                                                                                      relative energy (kJ/mol)
1          O1-C2-N3-C4 2°; C2-N3-C4-C5 24°; N7-C8-O9-H26 0°; C8-C10-C11-F12 63°; O1-C2-C15-C16 1°; hydrogen bond N3-H···N22 2.00 Å    0.00
2          O1-C2-N3-C4 8°; C2-N3-C4-C5 126°; N7-C8-O9-H26 0°; C8-C10-C11-F12 -72°; O1-C2-C15-C16 8°; hydrogen bond N3-H···N22 1.99 Å  8.05
3          O1-C2-N3-C4 0°; C2-N3-C4-C5 0°; N7-C8-O9-H26 180°; C8-C10-C11-F12 120°; O1-C2-C15-C16 0°; hydrogen bond N3-H···N22 1.96 Å  16.96

## O=C(Nc1cnnc(OC(F)(F)F)c1)[C@@H]1CCCN1

conformer  shape                                                                                                                        relative energy (kJ/mol)
1          O1-C2-N3-C4 0°; C2-N3-C4-C5 179°; N7-C8-O9-C10 0°; C8-O9-C10-F11 -180°; O1-C2-C15-C16 -61°; hydrogen bond N3-H···N19 2.04 Å  0.00
2          O1-C2-N3-C4 -2°; C2-N3-C4-C5 179°; N7-C8-O9-C10 4°; C8-O9-C10-F11 178°; O1-C2-C15-C16 -60°; hydrogen bond N3-H···N19 2.04 Å  0.14
3          O1-C2-N3-C4 0°; C2-N3-C4-C5 -1°; N7-C8-O9-C10 1°; C8-O9-C10-F11 61°; O1-C2-C15-C16 -60°; hydrogen bond N3-H···N19 2.03 Å     6.27
4          O1-C2-N3-C4 0°; C2-N3-C4-C5 -1°; N7-C8-O9-C10 95°; C8-O9-C10-F11 -58°; O1-C2-C15-C16 -61°; hydrogen bond N3-H···N19 2.02 Å   13.00